Calculated reaction enthalpies from bond strengths (gas phase, 298.15 K, bond dissociation enthalpies in kJ/mol, from a machine-learned potential, ±1.6 kJ/mol)

allene (C=C=C) + hydrogen sulfide (S) -> C=C=CS + hydrogen ([H][H]): ΔH 56.7 kJ/mol
  broken: C-H in allene (C=C=C) 379.1, S-H in hydrogen sulfide (S) 380.5
  formed: C-S in C=C=CS 267.5, H-H in hydrogen ([H][H]) 435.4